## Computed tautomeric equilibria (isolated molecules, 298.15 K, machine-learned potential, ±1.9 kJ/mol)

tautomer A	tautomer B	ΔH (A to B) (kJ/mol)	ΔG (A to B) (kJ/mol)
N=C(O)c1cc2ccc(CN)cc2o1	NCc1ccc2cc(C(N)=O)oc2c1	-48.8	-51.6
C=C(C)C=CC(=C)C=C(O)O	C=C(C)C=CC(=C)CC(=O)O	-90.4	-90.6
CCN=C(O)CN=C(C)O	CCNC(=O)CNC(C)=O	-114.2	-114.4
C=C(O)NCC(=O)NCC	CCNC(=O)CNC(C)=O	-102.9	-105.5
CCN=C(O)CNC(C)=O	CCNC(=O)CNC(C)=O	-52.9	-55.4
C=C(O)NCC(O)=NCC	CCNC(=O)CNC(C)=O	-170.9	-173.5
CC(C)C=C(O)OC(C)C	CC(C)CC(=O)OC(C)C	-120.4	-120.0